Calculated positions (Å), molecules relaxed and distorted. Atoms in the order of the SMILES, hydrogens last

COC(=O)/C(O)=C/C(=O)CN(C)C

Relaxed:
atom x y z
C1 3.742 -0.175 -3.432
O2 2.341 -0.326 -3.173
C3 2.024 -0.332 -1.881
O4 2.814 -0.224 -0.977
C5 0.546 -0.483 -1.665
O6 -0.183 -0.637 -2.758
C7 0.047 -0.450 -0.404
C8 -1.380 -0.582 -0.195
O9 -2.166 -0.743 -1.135
C10 -1.920 -0.563 1.219
N11 -1.138 0.255 2.122
C12 -1.305 1.664 1.805
C13 -1.520 0.001 3.500
H14 4.106 0.752 -2.997
H15 3.834 -0.161 -4.511
H16 4.295 -1.009 -3.006
H17 -1.115 -0.725 -2.438
H18 0.713 -0.312 0.431
H19 -2.977 -0.265 1.164
H20 -1.890 -1.598 1.572
H21 -2.351 1.991 1.916
H22 -0.683 2.262 2.469
H23 -0.992 1.858 0.780
H24 -2.576 0.245 3.693
H25 -1.360 -1.050 3.738
H26 -0.903 0.603 4.164

5.548 eV higher:
atom x y z
C1 3.735 -0.079 -3.437
O2 2.198 -0.346 -3.197
C3 1.986 -0.421 -1.898
O4 2.588 -0.216 -0.960
C5 0.527 -0.508 -1.698
O6 -0.006 -0.591 -2.779
C7 0.113 -0.413 -0.397
C8 -1.381 -0.570 -0.220
O9 -2.158 -0.800 -1.179
C10 -1.825 -0.592 1.185
N11 -1.125 0.289 2.074
C12 -1.345 1.746 1.923
C13 -1.560 -0.051 3.567
H14 4.232 0.681 -2.917
H15 3.941 -0.146 -4.373
H16 4.442 -0.933 -3.007
H17 -1.124 -0.814 -2.579
H18 0.744 -0.395 0.433
H19 -3.135 -0.283 1.174
H20 -1.875 -1.594 1.387
H21 -2.335 1.944 1.928
H22 -0.801 2.402 2.406
H23 -1.171 1.880 0.747
H24 -2.530 0.246 3.801
H25 -1.367 -0.944 3.783
H26 -0.953 0.539 4.268

C[S@@](=O)/C=C/Cl

Relaxed:
atom x y z
C1 -0.032 0.385 -1.735
S2 -0.216 -1.018 -0.625
O3 1.137 -1.579 -0.414
C4 -0.614 -0.057 0.816
C5 0.213 -0.128 1.850
Cl6 -0.081 0.691 3.333
H7 0.762 1.023 -1.352
H8 0.233 -0.018 -2.708
H9 -0.977 0.923 -1.795
H10 -1.547 0.488 0.818
H11 1.122 -0.710 1.812

1.379 eV higher:
atom x y z
C1 -0.104 0.387 -1.766
S2 -0.156 -0.969 -0.603
O3 1.050 -1.564 -0.221
C4 -0.570 -0.092 0.751
C5 0.351 -0.103 1.847
Cl6 -0.025 0.674 3.284
H7 0.681 0.964 -1.363
H8 0.123 0.054 -2.769
H9 -1.102 1.050 -1.753
H10 -1.623 0.506 0.840
H11 1.178 -0.728 1.794

FC[C@@H]1O[C@@H]1Cl

0.252 eV higher:
atom x y z
F1 -1.077 1.895 -0.013
C2 -0.854 0.666 -0.607
C3 0.516 0.203 -0.220
O4 0.826 -1.155 -0.587
C5 0.738 -0.840 0.775
Cl6 -0.718 -1.618 1.763
H7 -1.617 -0.031 -0.271
H8 -0.916 0.793 -1.687
H9 1.314 0.915 -0.400
H10 1.659 -0.898 1.337

Relaxed:
atom x y z
F1 -1.077 1.895 -0.013
C2 -0.854 0.666 -0.607
C3 0.516 0.203 -0.220
O4 0.826 -1.155 -0.587
C5 0.738 -0.840 0.775
Cl6 -0.586 -1.547 1.673
H7 -1.617 -0.031 -0.271
H8 -0.916 0.793 -1.687
H9 1.314 0.915 -0.400
H10 1.659 -0.898 1.337